Computed proton affinities of C=C(C)CCS(C)=O (gas phase, 298.15 K, from a machine-learned potential, ±0.5 kcal/mol)

| ion formed | atom | proton affinity (kcal/mol) |
| --- | --- | --- |
| C=C(C)CCS(C)=[OH+] | O | 218.2 |